Conformers, computed (gas phase, atoms numbered as in the SMILES, hydrogens last, machine-learned potential, ±0.1 kcal/mol)

C#C[C@H]1CC[C@H](C(N)=O)C1

conformer	shape	ΔE (kcal/mol)
1	C5-C6-C7-N8 129°; C6-C7-N8-H18 180°	0.00
2	C5-C6-C7-N8 144°; C6-C7-N8-H18 175°	0.08
3	C5-C6-C7-N8 105°; C6-C7-N8-H18 1°	0.20
4	C5-C6-C7-N8 -88°; C6-C7-N8-H18 -178°	2.28

C#C[C@H]1CC[C@H](CO)C1

conformer	shape	ΔE (kcal/mol)
1	C5-C6-C7-O8 -59°; C6-C7-O8-H19 69°	0.00
2	C5-C6-C7-O8 -178°; C6-C7-O8-H19 -179°	0.11
3	C5-C6-C7-O8 63°; C6-C7-O8-H19 179°	0.64
4	C5-C6-C7-O8 64°; C6-C7-O8-H19 -61°	0.68
5	C5-C6-C7-O8 -59°; C6-C7-O8-H19 -180°	0.68

C#C[C@H]1CC[C@@H](CO)C1

conformer	shape	ΔE (kcal/mol)
1	C5-C6-C7-O8 53°; C6-C7-O8-H19 40°	0.00
2	C5-C6-C7-O8 53°; C6-C7-O8-H19 71°	0.69
3	C5-C6-C7-O8 -64°; C6-C7-O8-H19 179°	1.04
4	C5-C6-C7-O8 -179°; C6-C7-O8-H19 -179°	1.08
5	C5-C6-C7-O8 -178°; C6-C7-O8-H19 -65°	1.16

C#C[C@H]1CC[C@H](OC(C)=O)C1

conformer	shape	ΔE (kcal/mol)
1	C5-C6-O7-C8 77°; C6-O7-C8-C9 180°	0.00
2	C5-C6-O7-C8 169°; C6-O7-C8-C9 -178°	0.43
3	C5-C6-O7-C8 81°; C6-O7-C8-C9 -179°	0.45
4	C5-C6-O7-C8 167°; C6-O7-C8-C9 180°	0.51
5	C5-C6-O7-C8 81°; C6-O7-C8-C9 179°	0.52

C#C[C@H]1CC[C@@H](OC(C)=O)C1

conformer	shape	ΔE (kcal/mol)
1	C5-C6-O7-C8 -81°; C6-O7-C8-C9 -180°	0.00
2	C5-C6-O7-C8 -169°; C6-O7-C8-C9 -178°	0.10
3	C5-C6-O7-C8 -172°; C6-O7-C8-C9 -176°	0.15
4	C5-C6-O7-C8 -168°; C6-O7-C8-C9 -180°	0.98
5	C5-C6-O7-C8 -79°; C6-O7-C8-C9 180°	1.05

C#C[C@H]1CC[C@H](OC)C1

conformer	shape	ΔE (kcal/mol)
1	C5-C6-O7-C8 168°	0.00
2	C5-C6-O7-C8 74°	0.34
3	C5-C6-O7-C8 170°	0.55
4	C5-C6-O7-C8 -69°	2.88
5	C5-C6-O7-C8 -53°	3.22